Reaction energies (calculated, isolated molecules, 298.15 K, ±0.7 kcal/mol):

| reaction | type | heat of reaction (kcal/mol) | ΔG (kcal/mol) |
| --- | --- | --- | --- |
| CC(=O)Oc1cc(C(=O)O)on1 + CO -> COC(=O)c1cc(OC(C)=O)no1 + O | esterification with methanol | -5.7 | -4.5 |
| CC(=O)Oc1cc(C(C)C)on1 + O -> CC(=O)O + CC(C)c1cc(O)no1 | hydrolysis of the C(=O)-O bond | -4.8 | -6.2 |
| CC(=O)Oc1cc(C=O)no1 + O -> CC(=O)O + O=Cc1cc(O)on1 | hydrolysis of the C(=O)-O bond | -4.1 | -5.5 |
| CC(=O)Oc1cc(F)no1 + O[N+](=O)[O-] -> CC(=O)Oc1onc(F)c1[N+](=O)[O-] + O | nitration of the aromatic ring with nitric acid | -19.2 | -17.5 |
| CC(=O)Oc1cc(P(C)C)no1 + ClCl -> CC(=O)Oc1onc(P(C)C)c1Cl + Cl | chlorination of the aromatic ring | -24.0 | -23.5 |
| CC(=O)Oc1ccno1 + O[N+](=O)[O-] -> CC(=O)Oc1oncc1[N+](=O)[O-] + O | nitration of the aromatic ring with nitric acid | -23.3 | -21.7 |